# Bonds broken and formed (calculated, isolated molecules, 298.15 K, bond dissociation enthalpies in kJ/mol, ±2 kJ/mol)

NCc1ncc(C(=O)O)cn1 + ClCl (chlorine) → NCc1ncc(Cl)cn1 + O=C(O)Cl
Broken: C-C in NCc1ncc(C(=O)O)cn1 449, Cl-Cl in ClCl (chlorine) 242
Formed: C-Cl in NCc1ncc(Cl)cn1 405, C-Cl in O=C(O)Cl 352
ΔH = 691 - 757 = -66 kJ/mol